## Heats of reaction, computed (isolated molecules, 298.15 K, ±0.5 kcal/mol)

reaction	type	heat of reaction (kcal/mol)
CC(C)(Cl)C(Cl)Br + Cl → CC(C)(Cl)CBr + ClCl	reverse of the chlorination of a saturated carbon	23.9
CC(C)=CBr + Cl → CC(C)(Cl)CBr	reverse of the loss of hydrogen chloride	-16.8
CC(Cl)(CCl)CBr + Cl → CC(C)(Cl)CBr + ClCl	reverse of the chlorination of a saturated carbon	26.4
C=C(C)CBr + Cl → CC(C)(Cl)CBr	reverse of the loss of hydrogen chloride	-17.4
CBr + CC(C)(C)Cl → CC(C)(Cl)CBr + C	reverse of the exchange of groups with methane	-3.4
CC(C)(Cl)CN + Br → CC(C)(Cl)CBr + N	reverse of the exchange of bromine for amino	-4.2
CC(C)(Cl)CCl + Br → CC(C)(Cl)CBr + Cl	reverse of the exchange of bromine for chlorine	-2.1
CC(C)(O)CBr + Cl → CC(C)(Cl)CBr + O	reverse of the exchange of chlorine for hydroxyl	-3.2
CC(C)(O)CCO + Cl → CC(C)(Cl)CCO + O	reverse of the exchange of chlorine for hydroxyl	-2.9
CCC(C)(C)Cl + CO → CC(C)(Cl)CCO + C	reverse of the exchange of groups with methane	-5.1
CC(C)(Cl)C(Cl)CO + Cl → CC(C)(Cl)CCO + ClCl	reverse of the chlorination of a saturated carbon	30.5
C=C(C)CCO + Cl → CC(C)(Cl)CCO	reverse of the loss of hydrogen chloride	-16.1
CC(C)(Cl)CC=O + [H][H] → CC(C)(Cl)CCO	reverse of the loss of hydrogen from the alcohol	-17.1
CC(C)=CCO + Cl → CC(C)(Cl)CCO	reverse of the loss of hydrogen chloride	-16.7
C=CC(C)(C)Cl + O → CC(C)(Cl)CCO	reverse of the loss of water	-9.2
CC(Cl)(CCl)CCO + Cl → CC(C)(Cl)CCO + ClCl	reverse of the chlorination of a saturated carbon	28.4